Calculated conformers of C[C@@H](Oc1ncnc2cnncc12)S(C)(=O)=O (gas phase, atoms numbered as in the SMILES, hydrogens last, ±0.1 kcal/mol):

conformer: shape | relative energy (kcal/mol)
- 1: C1-C2-O3-C4 -138°; C2-O3-C4-N5 -3°; C1-C2-S14-C15 -178° | 0.00
- 2: C1-C2-O3-C4 -89°; C2-O3-C4-N5 -1°; C1-C2-S14-C15 -180° | 0.23
- 3: C1-C2-O3-C4 -163°; C2-O3-C4-N5 7°; C1-C2-S14-C15 120° | 1.10
- 4: C1-C2-O3-C4 -154°; C2-O3-C4-N5 12°; C1-C2-S14-C15 93° | 1.50
- 5: C1-C2-O3-C4 -151°; C2-O3-C4-N5 13°; C1-C2-S14-C15 87° | 1.53